Distorted molecules: calculated positions (Å) and forces (meV/Å, ±9); atoms in the order of the SMILES, hydrogens last

C=CC/C=C/[C@@H](O)CC#N

Energy above the relaxed shape: 11815 meV

{"atoms": ["C", "C", "C", "C", "C", "C", "O", "C", "C", "N", "H", "H", "H", "H", "H", "H", "H", "H", "H", "H", "H"],
 "positions": [[1.929, -1.817, 0.789], [1.669, -2.407, -0.366], [0.579, -1.798, -1.226], [0.392, -0.234, -0.867], [-0.771, 0.247, -0.638], [-1.089, 1.559, -0.225], [-2.211, 2.068, -0.892], [-1.577, 1.563, 1.281], [-0.27, 1.319, 2.107], [0.515, 0.985, 2.706], [1.611, -0.714, 1.142], [2.934, -2.087, 1.343], [2.458, -3.212, -0.775], [-0.024, -2.279, -1.392], [1.179, -1.4, -2.364], [1.283, 0.633, -1.144], [-1.785, -0.594, -0.335], [-0.29, 2.107, -0.45], [-2.024, 1.846, -1.865], [-2.173, 1.107, 1.436], [-1.763, 2.704, 1.577]],
 "forces": [[3434.0, 2577.0, 2568.0], [1132.0, -696.0, -1385.0], [23779.0, 19128.0, 2218.0], [3736.0, -1333.0, -2327.0], [-5687.0, -4097.0, 2220.0], [-4392.0, -528.0, 2265.0], [-193.0, -152.0, -3126.0], [27352.0, 21819.0, -5447.0], [-17301.0, 5093.0, -11655.0], [14859.0, -5694.0, 10919.0], [-74.0, -3054.0, -823.0], [-2258.0, 134.0, -910.0], [-2413.0, 1552.0, 968.0], [-20412.0, -14843.0, -5346.0], [-1649.0, -2090.0, 2711.0], [-2184.0, -2986.0, 1043.0], [3118.0, 2352.0, -1216.0], [3399.0, 2921.0, -6.0], [-827.0, 681.0, 2040.0], [-23214.0, -18316.0, 6175.0], [-207.0, -2468.0, -884.0]]}

C=CCN[C@@H](CCl)C(=O)O

Energy above the relaxed shape: 4691 meV

{"atoms": ["C", "C", "C", "N", "C", "C", "Cl", "C", "O", "O", "H", "H", "H", "H", "H", "H", "H", "H", "H", "H"],
 "positions": [[-1.268, -3.219, 0.2], [-1.481, -1.926, 0.086], [-0.645, -0.951, 0.704], [0.01, 0.017, -0.329], [0.777, 0.954, 0.19], [1.946, 1.357, -0.661], [2.932, 0.356, -1.24], [0.099, 2.247, 0.59], [0.22, 3.109, 1.293], [-1.27, 2.253, 0.008], [-0.519, -3.595, 0.762], [-1.962, -3.79, -0.394], [-2.34, -1.417, -0.652], [0.191, -1.344, 1.32], [-1.211, -0.183, 1.278], [0.402, -0.704, -1.026], [1.323, 0.857, 1.079], [1.438, 1.774, -1.793], [2.425, 2.409, -0.413], [-1.29, 1.493, -0.502]],
 "forces": [[-3077.0, 765.0, -2467.0], [-2450.0, 1718.0, -2630.0], [1817.0, 4139.0, 972.0], [-3237.0, -6905.0, -2345.0], [4324.0, 4183.0, 1356.0], [-6219.0, 10526.0, -2813.0], [6726.0, -7265.0, -2378.0], [-7087.0, -4267.0, -5520.0], [3536.0, 5145.0, 4983.0], [1956.0, 1763.0, 1627.0], [2150.0, -1356.0, 1657.0], [274.0, -871.0, 310.0], [2216.0, -1767.0, 2066.0], [-674.0, -94.0, -175.0], [77.0, -941.0, 245.0], [41.0, 2273.0, 1185.0], [575.0, -1805.0, 2262.0], [384.0, -521.0, 3073.0], [-923.0, -2281.0, 470.0], [-406.0, -2437.0, -1882.0]]}